## Calculated enthalpies of isomers (gas phase, 298.15 K)

### C8H7NO4S (±1 kJ/mol)

isomer: ΔH relative to the lowest isomer listed (kJ/mol)
- O=C1OC[C@H]([N+](=O)[O-])[C@H]1c1cccs1: 0.0
- O=C1OC[C@H]([N+](=O)[O-])[C@@H]1c1cccs1: 0.6

### C7H9F3O (±0.9 kJ/mol)

- C=C[C@H]1CC[C@@H]1OC(F)(F)F: 0.0
- C=C[C@H]1CC[C@H]1OC(F)(F)F: 5.4

### C10H16BN7O4S (±1.4 kJ/mol)

- COB(O/C=N/O[C@H](C)CNN)n1ccc(Oc2nncs2)n1: 0.0
- COB(O/C=N\O[C@H](C)CNN)n1ccc(Oc2nncs2)n1: 5.8

### C10H11F3O (±1 kJ/mol)

- FC(F)(F)O[C@@H]1C=C[C@@H](C2CC2)C=C1: 0.0
- FC(F)(F)O[C@@H]1C=C[C@H](C2CC2)C=C1: 0.2

### C7H15BrO2S (±2 kJ/mol)

- CC(C)[C@H](Br)CCS(C)(=O)=O: 0.0
- CC(C)(C)[C@H](Br)CS(C)(=O)=O: 3.8
- CC(C)(C)C[C@H](Br)S(C)(=O)=O: 17.8

### C9H16S (±0.8 kJ/mol)

- C=C[C@H](CC)C[C@H](S)C=C: 0.0
- C=C[C@H](CC)C[C@@H](S)C=C: 1.3

### C6H7NO (±0.8 kJ/mol)

- CC(=O)C/C=C\C#N: 0.0
- CC(=O)C/C=C/C#N: 5.6

### C11H12N4 (±3 kJ/mol)

- NCn1cncc1/N=C/c1ccccc1: 0.0
- Cc1cnnc(NCc2ccccc2)n1: 31.6
- Cc1nc2c(c3nnncc13)C[C@H](C)C2: 90.7
- C[C@H](c1cccnn1)c1nc2c([nH]1)CC2: 216.4